**Bond lengths and angles (computed, isolated molecules, atoms numbered as in the SMILES, hydrogens last)**

CC(=O)/C(C)=C/C1CC1:

{"bond": "C1-C2", "length_angstrom": 1.512}
{"bond": "C2=O3", "length_angstrom": 1.218}
{"bond": "C2-C4", "length_angstrom": 1.486}
{"bond": "C4-C5", "length_angstrom": 1.498}
{"bond": "C4=C6", "length_angstrom": 1.345}
{"bond": "C6-C7", "length_angstrom": 1.467}
{"bond": "C7-C8", "length_angstrom": 1.513}
{"bond": "C8-C9", "length_angstrom": 1.493}
{"bond": "C9-C7", "length_angstrom": 1.513}

{"angle": "C1-C2-O3", "value_degrees": 120.1}
{"angle": "C1-C2-C4", "value_degrees": 120.3}
{"angle": "O3-C2-C4", "value_degrees": 119.6}
{"angle": "C2-C4-C5", "value_degrees": 114.9}
{"angle": "C2-C4-C6", "value_degrees": 120.0}
{"angle": "C5-C4-C6", "value_degrees": 125.1}
{"angle": "C4-C6-C7", "value_degrees": 127.5}
{"angle": "C6-C7-C8", "value_degrees": 118.0}
{"angle": "C6-C7-C9", "value_degrees": 117.9}
{"angle": "C8-C7-C9", "value_degrees": 59.1}
{"angle": "C7-C8-C9", "value_degrees": 60.4}
{"angle": "C8-C9-C7", "value_degrees": 60.4}

C/C(=C\[SiH3])Cc1ccccc1:

{"bond": "C1-C2", "length_angstrom": 1.500}
{"bond": "C2=C3", "length_angstrom": 1.343}
{"bond": "C3-Si4", "length_angstrom": 1.857}
{"bond": "C2-C5", "length_angstrom": 1.510}
{"bond": "C5-C6", "length_angstrom": 1.510}
{"bond": "C6:C7", "length_angstrom": 1.396}
{"bond": "C7:C8", "length_angstrom": 1.389}
{"bond": "C8:C9", "length_angstrom": 1.392}
{"bond": "C9:C10", "length_angstrom": 1.389}
{"bond": "C10:C11", "length_angstrom": 1.392}
{"bond": "C11:C6", "length_angstrom": 1.392}

{"angle": "C1-C2-C3", "value_degrees": 123.4}
{"angle": "C1-C2-C5", "value_degrees": 115.0}
{"angle": "C3-C2-C5", "value_degrees": 121.6}
{"angle": "C2-C3-Si4", "value_degrees": 125.4}
{"angle": "C2-C5-C6", "value_degrees": 112.0}
{"angle": "C5-C6-C7", "value_degrees": 119.9}
{"angle": "C5-C6-C11", "value_degrees": 121.3}
{"angle": "C7-C6-C11", "value_degrees": 118.7}
{"angle": "C6-C7-C8", "value_degrees": 120.7}
{"angle": "C7-C8-C9", "value_degrees": 120.1}
{"angle": "C8-C9-C10", "value_degrees": 119.6}
{"angle": "C9-C10-C11", "value_degrees": 120.0}
{"angle": "C10-C11-C6", "value_degrees": 120.8}

C/N=C(\CC(C)C)c1ccc(C(F)(F)F)cc1:

{"bond": "C1-N2", "length_angstrom": 1.454}
{"bond": "N2=C3", "length_angstrom": 1.277}
{"bond": "C3-C4", "length_angstrom": 1.509}
{"bond": "C4-C5", "length_angstrom": 1.536}
{"bond": "C5-C6", "length_angstrom": 1.524}
{"bond": "C5-C7", "length_angstrom": 1.523}
{"bond": "C3-C8", "length_angstrom": 1.493}
{"bond": "C8:C9", "length_angstrom": 1.399}
{"bond": "C9:C10", "length_angstrom": 1.385}
{"bond": "C10:C11", "length_angstrom": 1.393}
{"bond": "C11-C12", "length_angstrom": 1.499}
{"bond": "C12-F13", "length_angstrom": 1.337}
{"bond": "C12-F14", "length_angstrom": 1.338}
{"bond": "C12-F15", "length_angstrom": 1.342}
{"bond": "C11:C16", "length_angstrom": 1.388}
{"bond": "C16:C17", "length_angstrom": 1.390}
{"bond": "C17:C8", "length_angstrom": 1.396}

{"angle": "C1-N2-C3", "value_degrees": 119.8}
{"angle": "N2-C3-C4", "value_degrees": 125.9}
{"angle": "N2-C3-C8", "value_degrees": 116.4}
{"angle": "C4-C3-C8", "value_degrees": 117.6}
{"angle": "C3-C4-C5", "value_degrees": 113.0}
{"angle": "C4-C5-C6", "value_degrees": 111.1}
{"angle": "C4-C5-C7", "value_degrees": 110.0}
{"angle": "C6-C5-C7", "value_degrees": 110.8}
{"angle": "C3-C8-C9", "value_degrees": 119.4}
{"angle": "C3-C8-C17", "value_degrees": 122.0}
{"angle": "C9-C8-C17", "value_degrees": 118.6}
{"angle": "C8-C9-C10", "value_degrees": 120.8}
{"angle": "C9-C10-C11", "value_degrees": 119.8}
{"angle": "C10-C11-C12", "value_degrees": 119.8}

COc1ccc([C@@H]2NC(=O)[C@H]2C(F)(F)F)cc1:

{"bond": "C1-O2", "length_angstrom": 1.415}
{"bond": "O2-C3", "length_angstrom": 1.356}
{"bond": "C3:C4", "length_angstrom": 1.398}
{"bond": "C4:C5", "length_angstrom": 1.382}
{"bond": "C5:C6", "length_angstrom": 1.398}
{"bond": "C6-C7", "length_angstrom": 1.498}
{"bond": "C7-N8", "length_angstrom": 1.467}
{"bond": "N8-C9", "length_angstrom": 1.365}
{"bond": "C9=O10", "length_angstrom": 1.198}
{"bond": "C9-C11", "length_angstrom": 1.547}
{"bond": "C11-C12", "length_angstrom": 1.500}
{"bond": "C12-F13", "length_angstrom": 1.331}
{"bond": "C12-F14", "length_angstrom": 1.339}
{"bond": "C12-F15", "length_angstrom": 1.342}
{"bond": "C6:C16", "length_angstrom": 1.387}
{"bond": "C16:C17", "length_angstrom": 1.395}
{"bond": "C17:C3", "length_angstrom": 1.391}
{"bond": "C11-C7", "length_angstrom": 1.558}

{"angle": "C1-O2-C3", "value_degrees": 117.0}
{"angle": "O2-C3-C4", "value_degrees": 115.7}
{"angle": "O2-C3-C17", "value_degrees": 124.5}
{"angle": "C4-C3-C17", "value_degrees": 119.8}
{"angle": "C3-C4-C5", "value_degrees": 120.1}
{"angle": "C4-C5-C6", "value_degrees": 120.7}
{"angle": "C5-C6-C7", "value_degrees": 121.4}
{"angle": "C5-C6-C16", "value_degrees": 118.6}
{"angle": "C7-C6-C16", "value_degrees": 120.0}
{"angle": "C6-C7-N8", "value_degrees": 116.4}
{"angle": "C6-C7-C11", "value_degrees": 117.1}
{"angle": "N8-C7-C11", "value_degrees": 86.6}
{"angle": "C7-N8-C9", "value_degrees": 96.6}
{"angle": "N8-C9-O10", "value_degrees": 133.7}

CO[C@@H]1CNC[C@@]2(O)OC[C@@H](S(=O)(=O)[C@@H]3CCCCNC3)[C@]2(N)C1:

{"bond": "C1-O2", "length_angstrom": 1.408}
{"bond": "O2-C3", "length_angstrom": 1.425}
{"bond": "C3-C4", "length_angstrom": 1.533}
{"bond": "C4-N5", "length_angstrom": 1.465}
{"bond": "N5-C6", "length_angstrom": 1.460}
{"bond": "C6-C7", "length_angstrom": 1.512}
{"bond": "C7-O8", "length_angstrom": 1.410}
{"bond": "C7-O9", "length_angstrom": 1.396}
{"bond": "O9-C10", "length_angstrom": 1.430}
{"bond": "C10-C11", "length_angstrom": 1.543}
{"bond": "C11-S12", "length_angstrom": 1.797}
{"bond": "S12=O13", "length_angstrom": 1.437}
{"bond": "S12=O14", "length_angstrom": 1.442}
{"bond": "S12-C15", "length_angstrom": 1.793}
{"bond": "C15-C16", "length_angstrom": 1.529}
{"bond": "C16-C17", "length_angstrom": 1.533}
{"bond": "C17-C18", "length_angstrom": 1.527}
{"bond": "C18-C19", "length_angstrom": 1.520}
{"bond": "C19-N20", "length_angstrom": 1.458}
{"bond": "N20-C21", "length_angstrom": 1.451}
{"bond": "C11-C22", "length_angstrom": 1.562}
{"bond": "C22-N23", "length_angstrom": 1.457}
{"bond": "C22-C24", "length_angstrom": 1.521}
{"bond": "C24-C3", "length_angstrom": 1.529}
{"bond": "C22-C7", "length_angstrom": 1.549}
{"bond": "C21-C15", "length_angstrom": 1.535}

{"angle": "C1-O2-C3", "value_degrees": 113.2}
{"angle": "O2-C3-C4", "value_degrees": 111.4}
{"angle": "O2-C3-C24", "value_degrees": 103.9}
{"angle": "C4-C3-C24", "value_degrees": 117.5}
{"angle": "C3-C4-N5", "value_degrees": 115.2}
{"angle": "C4-N5-C6", "value_degrees": 113.0}
{"angle": "N5-C6-C7", "value_degrees": 107.4}
{"angle": "C6-C7-O8", "value_degrees": 109.0}
{"angle": "C6-C7-O9", "value_degrees": 110.5}
{"angle": "C6-C7-C22", "value_degrees": 115.6}
{"angle": "O8-C7-O9", "value_degrees": 108.3}
{"angle": "O8-C7-C22", "value_degrees": 109.9}
{"angle": "O9-C7-C22", "value_degrees": 103.3}
{"angle": "C7-O9-C10", "value_degrees": 106.5}

CO[C@@H]1CNC[C@@]2(O)OC[C@@H](S(=O)(=O)[C@H]3CCCCNC3)[C@]2(N)C1:

{"bond": "C1-O2", "length_angstrom": 1.409}
{"bond": "O2-C3", "length_angstrom": 1.424}
{"bond": "C3-C4", "length_angstrom": 1.527}
{"bond": "C4-N5", "length_angstrom": 1.465}
{"bond": "N5-C6", "length_angstrom": 1.459}
{"bond": "C6-C7", "length_angstrom": 1.512}
{"bond": "C7-O8", "length_angstrom": 1.409}
{"bond": "C7-O9", "length_angstrom": 1.396}
{"bond": "O9-C10", "length_angstrom": 1.430}
{"bond": "C10-C11", "length_angstrom": 1.543}
{"bond": "C11-S12", "length_angstrom": 1.792}
{"bond": "S12=O13", "length_angstrom": 1.438}
{"bond": "S12=O14", "length_angstrom": 1.441}
{"bond": "S12-C15", "length_angstrom": 1.788}
{"bond": "C15-C16", "length_angstrom": 1.530}
{"bond": "C16-C17", "length_angstrom": 1.531}
{"bond": "C17-C18", "length_angstrom": 1.525}
{"bond": "C18-C19", "length_angstrom": 1.524}
{"bond": "C19-N20", "length_angstrom": 1.463}
{"bond": "N20-C21", "length_angstrom": 1.454}
{"bond": "C11-C22", "length_angstrom": 1.562}
{"bond": "C22-N23", "length_angstrom": 1.457}
{"bond": "C22-C24", "length_angstrom": 1.522}
{"bond": "C24-C3", "length_angstrom": 1.536}
{"bond": "C22-C7", "length_angstrom": 1.550}
{"bond": "C21-C15", "length_angstrom": 1.534}

{"angle": "C1-O2-C3", "value_degrees": 113.4}
{"angle": "O2-C3-C4", "value_degrees": 106.4}
{"angle": "O2-C3-C24", "value_degrees": 109.5}
{"angle": "C4-C3-C24", "value_degrees": 117.4}
{"angle": "C3-C4-N5", "value_degrees": 115.6}
{"angle": "C4-N5-C6", "value_degrees": 112.9}
{"angle": "N5-C6-C7", "value_degrees": 107.2}
{"angle": "C6-C7-O8", "value_degrees": 109.0}
{"angle": "C6-C7-O9", "value_degrees": 110.5}
{"angle": "C6-C7-C22", "value_degrees": 115.7}
{"angle": "O8-C7-O9", "value_degrees": 108.4}
{"angle": "O8-C7-C22", "value_degrees": 109.8}
{"angle": "O9-C7-C22", "value_degrees": 103.3}
{"angle": "C7-O9-C10", "value_degrees": 106.6}